# Calculated deprotonation enthalpies (isolated molecules, 298.15 K, ±2 kJ/mol)

## c1c[nH]c(-c2ccco2)c1

ion formed	atom	deprotonation enthalpy (kJ/mol)
c1c[n-]c(-c2ccco2)c1	N	1466

## CN(C)c1c(O)ccc(OC(F)C=O)c1S

ion formed	atom	deprotonation enthalpy (kJ/mol)
CN(C)c1c(O)ccc(OC(F)C=O)c1[S-]	S	1351
CN(C)c1c([O-])ccc(OC(F)C=O)c1S	O	1407

## C#CC(C)CCC=C

ion formed	atom	deprotonation enthalpy (kJ/mol)
[C-]#CC(C)CCC=C	C	1581